Isomers, computed (isolated molecules, 298.15 K, ±0.5 kcal/mol):

C10H16N2O3:

isomer: relative enthalpy (kcal/mol)
CC(=O)N[C@@H]1CCC(=O)[C@H](NC(C)=O)C1: 0.0
NC(=O)[C@@H]1CC[C@@H]2CNC[C@@H]2[C@H]1C(=O)O: 2.3
O=CN1CCC[C@@H]2CCNC[C@]21C(=O)O: 13.2
CCO[C@@H](CO)c1cc(C(N)=O)cn1C: 34.4
COC(=O)[C@@H]1CC[C@H]1C(=O)N1CCNC1: 43.1
CO[C@@H]1Cc2onnc2[C@@H](C)[C@@H]1CCO: 78.3
COc1cccc([C@@](O)(NO)N(C)C)c1: 81.2
C#C[C@@]1(C(=O)NC)CC[C@@H](CNO)OC1: 102.3

C5H7NO3:

C[C@@](O)(C#N)CC(=O)O: 0.0
N#C[C@@H](O)CCC(=O)O: 3.2
CC(=O)O[C@@](C)(O)C#N: 5.4
N#CCCC(O)(O)C=O: 17.5
N#CCC(=O)[C@@H](O)CO: 22.1
C#C[C@@](N)(O)CC(=O)O: 34.2
N#CC(O)(O)C[C@@H]1CO1: 43.7
N#C[C@@](O)(CO)[C@@H]1CO1: 51.0